Proton affinities, calculated (isolated molecules, 298.15 K, ±0.5 kcal/mol)

C=Cc1ncccc1C(C)(C)C

ion formed	atom	proton affinity (kcal/mol)
C=Cc1[nH+]cccc1C(C)(C)C	N	231.7

O=C1CC(CF)C(=O)N1

ion formed	atom	proton affinity (kcal/mol)
O=C1CC(CF)C(=[OH+])N1	O	196.4
O=C1NC(=[OH+])CC1CF	O	195.5

CSC1CSCCC1F

ion formed	atom	proton affinity (kcal/mol)
CSC1C[SH+]CCC1F	S	205.9
C[SH+]C1CSCCC1F	S	203.0

CCN(C)C=CC(=O)O

ion formed	atom	proton affinity (kcal/mol)
CCN(C)C=CC(O)=[OH+]	O	220.8
CC[NH+](C)C=CC(=O)O	N	219.8

COC1CCC(C(F)(F)F)C(CN)C1

ion formed	atom	proton affinity (kcal/mol)
COC1CCC(C(F)(F)F)C(C[NH3+])C1	N	232.0
C[OH+]C1CCC(C(F)(F)F)C(CN)C1	O	197.9